## Bonds broken and formed (computed, gas phase, 298.15 K, bond dissociation enthalpies in kJ/mol, from a machine-learned potential, ±2 kJ/mol)

C=CC1CC(N)C(=O)O1 + S -> C=CC1CC(S)C(=O)O1 + N
Broken: C-N in C=CC1CC(N)C(=O)O1 342.2, S-H in S 380.5
Formed: C-S in C=CC1CC(S)C(=O)O1 287.3, N-H in N 448.6
ΔH = 722.7 - 735.9 = -13.2 kJ/mol

C=CC1CC(NC(C)=O)OC1=O + CCl -> CC(=O)NC1CC(C)C(=O)O1 + C=CCl
Broken: C-C in C=CC1CC(NC(C)=O)OC1=O 395.9, C-Cl in CCl 349.7
Formed: C-C in CC(=O)NC1CC(C)C(=O)O1 356.8, C-Cl in C=CCl 396.0
ΔH = 745.6 - 752.8 = -7.2 kJ/mol

C=CC1CC(OC)OC1=O + S -> COC1CC(S)C(=O)O1 + C=C
Broken: C-C in C=CC1CC(OC)OC1=O 399.0, S-H in S 380.5
Formed: C-S in COC1CC(S)C(=O)O1 285.5, C-H in C=C 462.1
ΔH = 779.5 - 747.6 = 31.9 kJ/mol

C=CC1CC(c2ccccc2)OC1=O + S -> C=CS + O=C1CCC(c2ccccc2)O1
Broken: C-C in C=CC1CC(c2ccccc2)OC1=O 399.8, S-H in S 380.5
Formed: C-S in C=CS 360.7, C-H in O=C1CCC(c2ccccc2)O1 399.5
ΔH = 780.3 - 760.2 = 20.1 kJ/mol